## Enthalpies of homolysis, computed (gas phase, 298.15 K, some bonds left out, from a machine-learned potential, ±0.6 kcal/mol)

### Cc1nccnc1Sc1cnnc(C(CO)CCO)n1

bond: radicals formed | enthalpy of homolysis (kcal/mol)
C-S: Cc1nccnc1[S] + OCCC(CO)c1n[c]cnn1 | 80.6
C-C: Cc1nccnc1Sc1cnnc([CH]CCO)n1 + [CH2]O | 80.7
C-C: Cc1nccnc1Sc1cnnc([CH]CO)n1 + [CH2]CO | 82.8
C-S: Cc1[c]nccn1 + OCCC(CO)c1nncc([S])n1 | 84.3
C-H: Cc1nccnc1Sc1cnnc([C](CO)CCO)n1 + hydrogen atom, [H] | 87.9
C-C: [CH2]C(CO)c1nncc(Sc2nccnc2C)n1 + [CH2]O | 89.0
C-H: [CH2]c1nccnc1Sc1cnnc(C(CO)CCO)n1 + hydrogen atom, [H] | 91.0
C-H: Cc1nccnc1Sc1cnnc(C(CO)C[CH]O)n1 + hydrogen atom, [H] | 91.8
C-H: Cc1nccnc1Sc1cnnc(C([CH]O)CCO)n1 + hydrogen atom, [H] | 95.8
C-O: [CH2]CC(CO)c1nncc(Sc2nccnc2C)n1 + hydroxyl radical, [OH] | 96.1
C-O: [CH2]C(CCO)c1nncc(Sc2nccnc2C)n1 + hydroxyl radical, [OH] | 96.2
C-H: Cc1nccnc1Sc1cnnc(C([CH]CO)CO)n1 + hydrogen atom, [H] | 99.4
C-C: methyl radical, [CH3] + OCCC(CO)c1nncc(Sc2[c]nccn2)n1 | 102.7
C-C: Cc1nccnc1Sc1cnn[c]n1 + OC[CH]CCO | 105.8
O-H: Cc1nccnc1Sc1cnnc(C(C[O])CCO)n1 + hydrogen atom, [H] | 108.2
O-H: Cc1nccnc1Sc1cnnc(C(CO)CC[O])n1 + hydrogen atom, [H] | 108.3
C-H: Cc1nc[c]nc1Sc1cnnc(C(CO)CCO)n1 + hydrogen atom, [H] | 108.7
C-H: Cc1nccnc1Sc1[c]nnc(C(CO)CCO)n1 + hydrogen atom, [H] | 109.0

### Cc1ncn(CO)n1

C-O: [CH2]n1cnc(C)n1 + hydroxyl radical, [OH] | 91.6
C-N: CC1=N[N]C=N1 + [CH2]O | 92.7
C-H: Cc1ncn([CH]O)n1 + hydrogen atom, [H] | 92.8
C-H: [CH2]c1ncn(CO)n1 + hydrogen atom, [H] | 93.3
O-H: Cc1ncn(C[O])n1 + hydrogen atom, [H] | 107.9
C-C: methyl radical, [CH3] + OCn1cn[c]n1 | 112.4
C-H: Cc1n[c]n(CO)n1 + hydrogen atom, [H] | 118.2

### Cc1ncnc(Br)n1

C-Br: Cc1n[c]ncn1 + bromine atom, [Br] | 76.9
C-H: [CH2]c1ncnc(Br)n1 + hydrogen atom, [H] | 93.7
C-C: methyl radical, [CH3] + Brc1n[c]ncn1 | 104.3
C-H: Cc1n[c]nc(Br)n1 + hydrogen atom, [H] | 108.5

### Cc1ncnc(COP(C)C)c1N(C)c1nc2ncccc2o1

C-O: [CH2]c1ncnc(C)c1N(C)c1nc2ncccc2o1 + CP(C)[O] | 46.6
C-P: C[P]OCc1ncnc(C)c1N(C)c1nc2ncccc2o1 + methyl radical, [CH3] | 72.7
C-N: Cc1ncnc(COP(C)C)c1[N]c1nc2ncccc2o1 + methyl radical, [CH3] | 73.7
C-H: Cc1ncnc([CH]OP(C)C)c1N(C)c1nc2ncccc2o1 + hydrogen atom, [H] | 81.9
O-P: Cc1ncnc(C[O])c1N(C)c1nc2ncccc2o1 + C[P]C | 89.1
C-N: Cc1[c]c(COP(C)C)ncn1 + C[N]c1nc2ncccc2o1 | 91.6
C-H: [CH2]c1ncnc(COP(C)C)c1N(C)c1nc2ncccc2o1 + hydrogen atom, [H] | 93.0
C-H: [CH2]N(c1nc2ncccc2o1)c1c(C)ncnc1COP(C)C + hydrogen atom, [H] | 95.0
C-C: Cc1ncn[c]c1N(C)c1nc2ncccc2o1 + [CH2]OP(C)C | 98.6
C-H: [CH2]P(C)OCc1ncnc(C)c1N(C)c1nc2ncccc2o1 + hydrogen atom, [H] | 99.3
C-C: methyl radical, [CH3] + CN(c1nc2ncccc2o1)c1[c]ncnc1COP(C)C | 100.7
C-N: C[N]c1c(C)ncnc1COP(C)C + [c]1nc2ncccc2o1 | 106.8
C-H: Cc1ncnc(COP(C)C)c1N(C)c1nc2n[c]ccc2o1 + hydrogen atom, [H] | 108.5
C-H: Cc1n[c]nc(COP(C)C)c1N(C)c1nc2ncccc2o1 + hydrogen atom, [H] | 109.1
C-H: Cc1ncnc(COP(C)C)c1N(C)c1nc2ncc[c]c2o1 + hydrogen atom, [H] | 113.9
C-H: Cc1ncnc(COP(C)C)c1N(C)c1nc2nc[c]cc2o1 + hydrogen atom, [H] | 114.1